# Bonds broken and formed, calculated (gas phase, 298.15 K, bond dissociation enthalpies in kcal/mol, ±0.6 kcal/mol)

CC(=O)C(=O)Cc1ccc(C)cc1 + Br → Cc1ccc(CC(=O)C(=O)CBr)cc1 + [H][H]
Broken: C-H in CC(=O)C(=O)Cc1ccc(C)cc1 95.2, Br-H in Br 87.2
Formed: C-Br in Cc1ccc(CC(=O)C(=O)CBr)cc1 61.2, H-H in [H][H] 104.1
ΔH = 182.4 - 165.3 = 17.1 kcal/mol